## Calculated enthalpies of homolysis (isolated molecules, 298.15 K, some bonds left out, from a machine-learned potential, ±0.6 kcal/mol)

### O=C(O)C(NF)C1CCC1

bond	radicals formed	enthalpy of homolysis (kcal/mol)
C-O	O=[C]C(NF)C1CCC1 + [OH] (hydroxyl radical)	110.3
C-H	O=C(O)C(NF)C1[CH]CC1 + [H] (hydrogen atom)	100.7
C-H	O=C(O)C(NF)C1C[CH]C1 + [H] (hydrogen atom)	100.3
C-H	O=C(O)C(NF)[C]1CCC1 + [H] (hydrogen atom)	99.4
N-H	O=C(O)C([N]F)C1CCC1 + [H] (hydrogen atom)	90.1
C-H	O=C(O)[C](NF)C1CCC1 + [H] (hydrogen atom)	85.1
C-C	O=C(O)[CH]NF + [CH]1CCC1	78.9
F-N	[NH]C(C(=O)O)C1CCC1 + [F] (fluorine atom)	70.9
C-N	O=C(O)[CH]C1CCC1 + [NH]F	69.9

### O=C(O)C(NF)c1ccccc1

bond	radicals formed	enthalpy of homolysis (kcal/mol)
C-H	O=C(O)C(NF)c1[c]cccc1 + [H] (hydrogen atom)	113.4
C-H	O=C(O)C(NF)c1cc[c]cc1 + [H] (hydrogen atom)	113.1
C-H	O=C(O)C(NF)c1c[c]ccc1 + [H] (hydrogen atom)	113.0
O-H	[O]C(=O)C(NF)c1ccccc1 + [H] (hydrogen atom)	111.5
C-O	O=[C]C(NF)c1ccccc1 + [OH] (hydroxyl radical)	110.2
N-H	O=C(O)C([N]F)c1ccccc1 + [H] (hydrogen atom)	89.7
C-C	O=C(O)[CH]NF + [c]1ccccc1 (phenyl radical)	89.2
C-H	O=C(O)[C](NF)c1ccccc1 + [H] (hydrogen atom)	81.1
C-C	O=[C]O + FN[CH]c1ccccc1	76.5
F-N	[NH]C(C(=O)O)c1ccccc1 + [F] (fluorine atom)	70.9
C-N	O=C(O)[CH]c1ccccc1 + [NH]F	60.2

### O=C(O)C(NS)B(O)O

bond	radicals formed	enthalpy of homolysis (kcal/mol)
B-O	O=C(O)C([B]O)NS + [OH] (hydroxyl radical)	154.2
O-H	[O]B(O)C(NS)C(=O)O + [H] (hydrogen atom)	119.5
O-H	[O]C(=O)C(NS)B(O)O + [H] (hydrogen atom)	111.6
C-O	O=[C]C(NS)B(O)O + [OH] (hydroxyl radical)	110.7
C-B	O=C(O)[CH]NS + O[B]O	88.2
N-H	O=C(O)C([N]S)B(O)O + [H] (hydrogen atom)	84.3
C-H	O=C(O)[C](NS)B(O)O + [H] (hydrogen atom)	81.3
C-C	O=[C]O + OB(O)[CH]NS	78.6
S-H	O=C(O)C(N[S])B(O)O + [H] (hydrogen atom)	72.2
C-N	O=C(O)[CH]B(O)O + [NH]S	62.1
N-S	[NH]C(B(O)O)C(=O)O + [SH] (sulfanyl radical)	60.7

### O=C(O)C(NS)c1ccc([N+](=O)[O-])cc1

bond	radicals formed	enthalpy of homolysis (kcal/mol)
C-H	O=C(O)C(NS)c1c[c]c([N+](=O)[O-])cc1 + [H] (hydrogen atom)	115.1
C-H	O=C(O)C(NS)c1[c]cc([N+](=O)[O-])cc1 + [H] (hydrogen atom)	113.1
C-O	O=[C]C(NS)c1ccc([N+](=O)[O-])cc1 + [OH] (hydroxyl radical)	109.7
N-H	O=C(O)C([N]S)c1ccc([N+](=O)[O-])cc1 + [H] (hydrogen atom)	87.4
C-C	O=C(O)[CH]NS + O=[N+]([O-])c1cc[c]cc1	84.2
C-H	O=C(O)[C](NS)c1ccc([N+](=O)[O-])cc1 + [H] (hydrogen atom)	77.4
C-C	O=[C]O + O=[N+]([O-])c1ccc([CH]NS)cc1	74.1
S-H	O=C(O)C(N[S])c1ccc([N+](=O)[O-])cc1 + [H] (hydrogen atom)	71.2
N-S	[NH]C(C(=O)O)c1ccc([N+](=O)[O-])cc1 + [SH] (sulfanyl radical)	65.4
C-N	O=C(O)[CH]c1ccc([N+](=O)[O-])cc1 + [NH]S	52.5

### O=C(O)C(N[SiH3])Oc1ccccc1

bond	radicals formed	enthalpy of homolysis (kcal/mol)
C-H	O=C(O)C(N[SiH3])Oc1cc[c]cc1 + [H] (hydrogen atom)	113.7
C-H	O=C(O)C(N[SiH3])Oc1[c]cccc1 + [H] (hydrogen atom)	112.9
C-H	O=C(O)C(N[SiH3])Oc1c[c]ccc1 + [H] (hydrogen atom)	112.6
O-H	[O]C(=O)C(N[SiH3])Oc1ccccc1 + [H] (hydrogen atom)	111.2
C-O	O=[C]C(N[SiH3])Oc1ccccc1 + [OH] (hydroxyl radical)	108.5
N-H	O=C(O)C([N][SiH3])Oc1ccccc1 + [H] (hydrogen atom)	104.1
C-O	[O]C(N[SiH3])C(=O)O + [c]1ccccc1 (phenyl radical)	103.2
N-Si	[NH]C(Oc1ccccc1)C(=O)O + [SiH3]	99.2
Si-H	O=C(O)C(N[SiH2])Oc1ccccc1 + [H] (hydrogen atom)	91.3
C-N	O=C(O)[CH]Oc1ccccc1 + [NH][SiH3]	83.8
C-C	O=[C]O + [SiH3]N[CH]Oc1ccccc1	83.2
C-H	O=C(O)[C](N[SiH3])Oc1ccccc1 + [H] (hydrogen atom)	78.9
C-O	O=C(O)[CH]N[SiH3] + [O]c1ccccc1 (phenoxy radical)	47.3

### O=C(O)C(Nc1ccncc1)C1CO1

bond	radicals formed	enthalpy of homolysis (kcal/mol)
C-H	O=C(O)C(Nc1[c]cncc1)C1CO1 + [H] (hydrogen atom)	113.5
C-O	O=[C]C(Nc1ccncc1)C1CO1 + [OH] (hydroxyl radical)	110.2
C-H	O=C(O)C(Nc1c[c]ncc1)C1CO1 + [H] (hydrogen atom)	107.6
C-H	O=C(O)C(Nc1ccncc1)[C]1CO1 + [H] (hydrogen atom)	104.3
C-H	O=C(O)C(Nc1ccncc1)C1[CH]O1 + [H] (hydrogen atom)	104.2
C-N	[NH]C(C(=O)O)C1CO1 + [c]1ccncc1	102.9
N-H	O=C(O)C([N]c1ccncc1)C1CO1 + [H] (hydrogen atom)	93.4
C-H	O=C(O)[C](Nc1ccncc1)C1CO1 + [H] (hydrogen atom)	82.2
C-C	O=[C]O + [CH](Nc1ccncc1)C1CO1	79.7
C-C	O=C(O)[CH]Nc1ccncc1 + [CH]1CO1	75.6
C-N	O=C(O)[CH]C1CO1 + [NH]c1ccncc1	70.8

### O=C(O)CNC(OC(F)(F)F)C(=O)O

bond	radicals formed	enthalpy of homolysis (kcal/mol)
C-F	O=C(O)CNC(O[C](F)F)C(=O)O + [F] (fluorine atom)	127.9
O-H	[O]C(=O)CNC(OC(F)(F)F)C(=O)O + [H] (hydrogen atom)	112.2
C-O	O=[C]CNC(OC(F)(F)F)C(=O)O + [OH] (hydroxyl radical)	109.8
C-O	O=[C]C(NCC(=O)O)OC(F)(F)F + [OH] (hydroxyl radical)	109.4
N-H	O=C(O)C[N]C(OC(F)(F)F)C(=O)O + [H] (hydrogen atom)	103.8
C-O	[O]C(NCC(=O)O)C(=O)O + F[C](F)F	102.9
C-H	O=C(O)CN[C](OC(F)(F)F)C(=O)O + [H] (hydrogen atom)	86.4
C-C	O=[C]O + [CH2]NC(OC(F)(F)F)C(=O)O	85.3
C-C	O=C(O)CN[CH]OC(F)(F)F + O=[C]O	83.9
C-H	O=C(O)[CH]NC(OC(F)(F)F)C(=O)O + [H] (hydrogen atom)	83.7
C-N	[CH2]C(=O)O + [NH]C(OC(F)(F)F)C(=O)O	83.3
C-O	O=C(O)[CH]NCC(=O)O + [O]C(F)(F)F	80.2
C-N	[NH]CC(=O)O + O=C(O)[CH]OC(F)(F)F	79.9

### O=CC(Nc1ccc(F)cc1)C(=O)O

bond	radicals formed	enthalpy of homolysis (kcal/mol)
C-F	O=CC(Nc1cc[c]cc1)C(=O)O + [F] (fluorine atom)	126.3
C-H	O=CC(Nc1c[c]c(F)cc1)C(=O)O + [H] (hydrogen atom)	115.4
C-H	O=CC(Nc1[c]cc(F)cc1)C(=O)O + [H] (hydrogen atom)	113.9
C-O	O=[C]C(C=O)Nc1ccc(F)cc1 + [OH] (hydroxyl radical)	110.8
C-N	[NH]C(C=O)C(=O)O + Fc1cc[c]cc1	101.8
C-H	O=[C]C(Nc1ccc(F)cc1)C(=O)O + [H] (hydrogen atom)	92.5
N-H	O=CC([N]c1ccc(F)cc1)C(=O)O + [H] (hydrogen atom)	89.9
C-H	O=C[C](Nc1ccc(F)cc1)C(=O)O + [H] (hydrogen atom)	71.5
C-C	O=C[CH]Nc1ccc(F)cc1 + O=[C]O	65.6
C-N	O=C[CH]C(=O)O + [NH]c1ccc(F)cc1	64.5
C-C	[CH]=O (formyl radical) + O=C(O)[CH]Nc1ccc(F)cc1	61.3